Vibrations, computed (isolated molecules, harmonic)

**CC(=O)NC1=C[C@H]1c1ccccc1, C11H11NO**

Harmonic vibrations (cm^-1): 29, 44, 46, 123, 155, 170, 196, 258, 352, 384, 411, 432, 482, 543, 562, 575, 621, 628, 640, 660, 710, 737, 795, 813, 860, 861, 931, 975, 989, 1005, 1017, 1037, 1046, 1061, 1071, 1086, 1108, 1172, 1195, 1229, 1289, 1305, 1326, 1349, 1390, 1413, 1443, 1477, 1489, 1490, 1531, 1632, 1652, 1777, 1854, 3059, 3063, 3133, 3167, 3173, 3177, 3186, 3195, 3207, 3305, 3596
Zero-point energy: 507 kJ/mol
Entropy at 298.15 K (vibrations below 60 cm^-1 counted as 60): 453.4 J/(mol K)
Rotational constants (GHz): 1.435, 0.494, 0.448

**CC(=O)N[C@H]1C=C1CC(=O)O, C7H9NO3**

Harmonic vibrations (cm^-1): 53, 62, 90, 105, 124, 151, 171, 247, 370, 393, 435, 452, 478, 546, 587, 633, 671, 726, 735, 794, 891, 899, 949, 972, 977, 1017, 1050, 1064, 1082, 1098, 1178, 1236, 1292, 1300, 1310, 1377, 1410, 1434, 1468, 1480, 1492, 1553, 1709, 1826, 1839, 3057, 3061, 3112, 3147, 3148, 3152, 3291, 3397, 3641
Zero-point energy: 411 kJ/mol
Entropy at 298.15 K (vibrations below 60 cm^-1 counted as 60): 440.5 J/(mol K)
Rotational constants (GHz): 1.936, 0.752, 0.595

**CC(=O)N[C@H]1C=C1c1ccc(C(F)(F)F)cc1, C12H10F3NO**

Harmonic vibrations (cm^-1): 5, 35, 46, 54, 71, 75, 101, 141, 183, 191, 242, 292, 343, 380, 384, 402, 412, 438, 474, 511, 518, 578, 589, 605, 630, 642, 688, 716, 725, 767, 794, 852, 885, 912, 977, 982, 998, 1018, 1026, 1038, 1059, 1060, 1089, 1097, 1128, 1177, 1200, 1209, 1212, 1246, 1275, 1326, 1345, 1358, 1390, 1407, 1443, 1480, 1491, 1529, 1551, 1620, 1664, 1736, 1805, 3057, 3121, 3140, 3151, 3188, 3191, 3209, 3218, 3277, 3651
Zero-point energy: 519 kJ/mol
Entropy at 298.15 K (vibrations below 60 cm^-1 counted as 60): 539.7 J/(mol K)
Rotational constants (GHz): 1.015, 0.201, 0.179